Calculated positions (Å) and forces (eV/Å, ±0.009), one bond to hydrogen stretched or pressed. Atoms in the order of the SMILES, hydrogens last

molecule,bond,relaxed length (Å),length (Å),"force on H, away from its neighbour (eV/Å)",energy above the relaxed shape (eV)
NC/C=C/[C@@H](O)c1ccccc1,C9–H22,1.09,1.41,-4.75,1.04

NC/C=C/[C@@H](O)c1ccccc1

atom,x (Å),y (Å),z (Å),Fx (eV/Å),Fy (eV/Å),Fz (eV/Å)
N1,-3.12,1.60,-1.92,-0.03,0.00,0.03
C2,-1.76,2.13,-2.02,-0.01,0.01,-0.01
C3,-0.78,1.01,-1.89,0.02,-0.01,0.01
C4,0.17,0.94,-0.95,-0.02,0.02,0.01
C5,1.13,-0.20,-0.82,-0.01,0.00,-0.03
O6,2.47,0.26,-0.99,0.00,-0.02,0.03
C7,1.03,-0.84,0.54,0.04,0.00,0.11
C8,-0.02,-1.72,0.80,-0.30,-0.23,-0.03
C9,-0.17,-2.29,2.06,-3.03,-2.56,0.68
C10,0.72,-1.98,3.07,-0.27,-0.27,0.16
C11,1.77,-1.10,2.82,-0.01,0.03,-0.08
C12,1.92,-0.53,1.56,0.02,0.01,-0.03
H13,-3.79,2.34,-2.08,0.02,-0.01,0.00
H14,-3.28,1.24,-0.99,0.01,0.01,-0.03
H15,-1.65,2.59,-3.00,0.00,0.00,0.00
H16,-1.52,2.90,-1.27,0.00,0.00,0.00
H17,-0.89,0.19,-2.59,0.00,-0.01,-0.01
H18,0.28,1.74,-0.22,0.00,-0.01,0.00
H19,0.89,-0.95,-1.58,0.00,0.00,0.00
H20,2.49,0.78,-1.80,-0.01,0.01,-0.02
H21,-0.72,-1.96,0.01,0.02,0.01,0.00
H22,-1.23,-3.19,2.29,3.57,3.03,-0.81
H23,0.61,-2.43,4.05,0.02,0.01,0.00
H24,2.47,-0.86,3.61,-0.02,-0.02,0.00
H25,2.74,0.14,1.36,-0.01,-0.01,0.00